## Enthalpies of homolysis (calculated, gas phase, 298.15 K, ±0.03 eV)

### c1ccc(NCc2ccn[nH]2)cc1

bond: radicals formed | enthalpy of homolysis (eV)
C-N: phenyl radical, [c]1ccccc1 + [NH]Cc1ccn[nH]1 | 4.355
C-N: [NH]c1ccccc1 + [CH2]c1ccn[nH]1 | 2.663
C-C: [CH2]Nc1ccccc1 + [c]1ccn[nH]1 | 4.438
C-H: [c]1ccc(NCc2ccn[nH]2)cc1 + hydrogen atom, [H] | 4.931
C-H: [c]1cccc(NCc2ccn[nH]2)c1 + hydrogen atom, [H] | 4.881
C-H: [c]1ccccc1NCc1ccn[nH]1 + hydrogen atom, [H] | 4.883
N-H: c1ccc([N]Cc2ccn[nH]2)cc1 + hydrogen atom, [H] | 3.804
C-H: [CH](Nc1ccccc1)c1ccn[nH]1 + hydrogen atom, [H] | 3.604
C-H: [c]1cn[nH]c1CNc1ccccc1 + hydrogen atom, [H] | 5.222
C-H: [c]1cc(CNc2ccccc2)[nH]n1 + hydrogen atom, [H] | 5.076
N-H: C1=N[N]C(CNc2ccccc2)=C1 + hydrogen atom, [H] | 4.621

### c1ccc(Nc2cccc3c[nH]cc23)nc1

C-N: [c]1ccccn1 + [NH]c1cccc2c[nH]cc12 | 3.578
C-N: [NH]c1ccccn1 + [c]1cccc2c[nH]cc12 | 4.047
C-H: [c]1ccc(Nc2cccc3c[nH]cc23)nc1 + hydrogen atom, [H] | 4.965
C-H: [c]1ccnc(Nc2cccc3c[nH]cc23)c1 + hydrogen atom, [H] | 4.854
C-H: [c]1cccnc1Nc1cccc2c[nH]cc12 + hydrogen atom, [H] | 4.843
N-H: c1ccc([N]c2cccc3c[nH]cc23)nc1 + hydrogen atom, [H] | 3.619
C-H: [c]1ccc2c[nH]cc2c1Nc1ccccn1 + hydrogen atom, [H] | 4.836
C-H: [c]1cc(Nc2ccccn2)c2c[nH]cc2c1 + hydrogen atom, [H] | 4.875
C-H: [c]1ccc(Nc2ccccn2)c2c[nH]cc12 + hydrogen atom, [H] | 4.913
C-H: [c]1[nH]cc2c(Nc3ccccn3)cccc12 + hydrogen atom, [H] | 5.064
N-H: C1=c2cccc(Nc3ccccn3)c2=C[N]1 + hydrogen atom, [H] | 3.468
C-H: [c]1[nH]cc2cccc(Nc3ccccn3)c12 + hydrogen atom, [H] | 4.821
C-H: [c]1cccc(Nc2cccc3c[nH]cc23)n1 + hydrogen atom, [H] | 4.654